Relaxed molecules: calculated positions (Å); atoms in the order of the SMILES, hydrogens last

C/N=C(\CC1CCC1)C1CC1

C1: at (-2.279, -0.286, 1.806)
N2: at (-1.531, -1.210, 0.981)
C3: at (-0.310, -0.990, 0.688)
C4: at (0.517, 0.205, 1.110)
C5: at (0.292, 1.381, 0.173)
C6: at (1.200, 2.624, 0.296)
C7: at (1.142, 2.757, -1.241)
C8: at (0.738, 1.268, -1.303)
C9: at (0.369, -1.945, -0.233)
C10: at (-0.184, -3.336, -0.396)
C11: at (-0.358, -2.349, -1.500)
H12: at (-1.701, 0.532, 2.241)
H13: at (-2.753, -0.844, 2.613)
H14: at (-3.080, 0.145, 1.205)
H15: at (1.574, -0.067, 1.089)
H16: at (0.282, 0.499, 2.134)
H17: at (-0.757, 1.687, 0.209)
H18: at (2.199, 2.334, 0.626)
H19: at (0.852, 3.457, 0.904)
H20: at (0.320, 3.401, -1.550)
H21: at (2.047, 3.061, -1.760)
H22: at (0.001, 0.956, -2.040)
H23: at (1.617, 0.627, -1.389)
H24: at (1.439, -1.831, -0.314)
H25: at (-1.052, -3.557, 0.205)
H26: at (0.528, -4.136, -0.533)
H27: at (-1.341, -1.919, -1.620)
H28: at (0.229, -2.465, -2.399)

NC(=O)/C(O)=C/C(=O)CF

N1: at (1.278, -1.219, -2.702)
C2: at (0.192, -0.736, -2.065)
O3: at (-0.911, -0.621, -2.559)
C4: at (0.455, -0.329, -0.637)
O5: at (1.703, -0.513, -0.220)
C6: at (-0.538, 0.181, 0.132)
C7: at (-0.246, 0.556, 1.492)
O8: at (0.876, 0.429, 2.000)
C9: at (-1.332, 1.130, 2.369)
F10: at (-2.533, 1.230, 1.703)
H11: at (1.182, -1.515, -3.655)
H12: at (2.159, -1.288, -2.228)
H13: at (1.721, -0.206, 0.723)
H14: at (-1.520, 0.296, -0.290)
H15: at (-1.460, 0.484, 3.236)
H16: at (-1.026, 2.122, 2.701)

C#C[C@H]1CO[C@H](ON=O)C1

C1: at (1.566, 2.895, 1.160)
C2: at (1.176, 1.814, 0.797)
C3: at (0.680, 0.513, 0.375)
C4: at (-0.241, -0.150, 1.407)
O5: at (-1.156, -0.961, 0.658)
C6: at (-0.958, -0.774, -0.709)
O7: at (-0.102, -1.792, -1.238)
N8: at (-0.896, -2.931, -1.581)
O9: at (-0.220, -3.816, -1.936)
C10: at (-0.230, 0.545, -0.859)
H11: at (1.918, 3.846, 1.476)
H12: at (1.523, -0.148, 0.169)
H13: at (-0.811, 0.601, 1.956)
H14: at (0.300, -0.778, 2.109)
H15: at (-1.920, -0.847, -1.211)
H16: at (-0.942, 1.365, -0.777)
H17: at (0.311, 0.623, -1.797)

NC(=O)C/C(=N\O)[N+](=O)[O-]

N1: at (0.160, 1.676, -1.152)
C2: at (-0.362, 0.468, -1.476)
O3: at (-1.205, 0.303, -2.329)
C4: at (0.193, -0.714, -0.673)
C5: at (0.122, -0.545, 0.804)
N6: at (-0.869, -0.740, 1.578)
O7: at (-1.973, -1.145, 0.862)
N8: at (1.319, -0.060, 1.518)
O9: at (1.471, -0.343, 2.685)
O10: at (2.092, 0.616, 0.840)
H11: at (0.980, 1.733, -0.571)
H12: at (-0.104, 2.460, -1.719)
H13: at (-0.411, -1.575, -0.945)
H14: at (1.227, -0.883, -0.967)
H15: at (-2.641, -1.253, 1.545)